## Proton affinities of CN(CCO)C(=O)CF (calculated, gas phase, 298.15 K, from a machine-learned potential, ±2 kJ/mol)

ion formed: atom, proton affinity (kJ/mol)
CN(CCO)C(=[OH+])CF: O, 913